**Conformers (calculated, isolated molecules, atoms numbered as in the SMILES, hydrogens last, machine-learned potential, ±0.1 kcal/mol)**

COC(=O)CC#Cc1ccc(C)cc1:

{"conformer": "1", "shape": "C1-O2-C3-O4 0°; O2-C3-C5-C6 -180°", "delta_e_kcal_per_mol": 0.00}
{"conformer": "2", "shape": "C1-O2-C3-O4 -1°; O2-C3-C5-C6 -55°", "delta_e_kcal_per_mol": 0.26}
{"conformer": "3", "shape": "C1-O2-C3-O4 2°; O2-C3-C5-C6 64°", "delta_e_kcal_per_mol": 0.32}
{"conformer": "4", "shape": "C1-O2-C3-O4 -2°; O2-C3-C5-C6 -69°", "delta_e_kcal_per_mol": 0.34}

COC(=O)CC#Cc1ccco1:

{"conformer": "1", "shape": "C1-O2-C3-O4 0°; O2-C3-C5-C6 180°", "delta_e_kcal_per_mol": 0.00}
{"conformer": "2", "shape": "C1-O2-C3-O4 0°; O2-C3-C5-C6 173°", "delta_e_kcal_per_mol": 0.14}
{"conformer": "3", "shape": "C1-O2-C3-O4 3°; O2-C3-C5-C6 75°", "delta_e_kcal_per_mol": 0.14}
{"conformer": "4", "shape": "C1-O2-C3-O4 -1°; O2-C3-C5-C6 -51°", "delta_e_kcal_per_mol": 0.17}
{"conformer": "5", "shape": "C1-O2-C3-O4 -1°; O2-C3-C5-C6 -52°", "delta_e_kcal_per_mol": 0.23}

COCC#CC(F)(F)F:

{"conformer": "1", "shape": "C1-O2-C3-C4 -67°", "delta_e_kcal_per_mol": 0.00}
{"conformer": "2", "shape": "C1-O2-C3-C4 180°", "delta_e_kcal_per_mol": 1.09}

COCC#C[C@H]1CO1:

{"conformer": "1", "shape": "C1-O2-C3-C4 67°", "delta_e_kcal_per_mol": 0.00}
{"conformer": "2", "shape": "C1-O2-C3-C4 -67°", "delta_e_kcal_per_mol": 0.02}
{"conformer": "3", "shape": "C1-O2-C3-C4 67°", "delta_e_kcal_per_mol": 0.20}
{"conformer": "4", "shape": "C1-O2-C3-C4 180°", "delta_e_kcal_per_mol": 1.29}

COCC#CCB(O)O:

{"conformer": "1", "shape": "C1-O2-C3-C4 69°; C5-C6-B7-O8 -178°; C6-B7-O8-H17 -180°; C6-B7-O9-H18 0°", "delta_e_kcal_per_mol": 0.00}
{"conformer": "2", "shape": "C1-O2-C3-C4 179°; C5-C6-B7-O8 -2°; C6-B7-O8-H17 0°; C6-B7-O9-H18 0°", "delta_e_kcal_per_mol": 4.09}
{"conformer": "3", "shape": "C1-O2-C3-C4 65°; C5-C6-B7-O8 -2°; C6-B7-O8-H17 180°; C6-B7-O9-H18 179°", "delta_e_kcal_per_mol": 6.33}

COCC#CCC1CCC1:

{"conformer": "1", "shape": "C1-O2-C3-C4 -66°; C5-C6-C7-C8 53°", "delta_e_kcal_per_mol": 0.00}
{"conformer": "2", "shape": "C1-O2-C3-C4 66°; C5-C6-C7-C8 52°", "delta_e_kcal_per_mol": 0.16}
{"conformer": "3", "shape": "C1-O2-C3-C4 67°; C5-C6-C7-C8 51°", "delta_e_kcal_per_mol": 0.18}
{"conformer": "4", "shape": "C1-O2-C3-C4 -65°; C5-C6-C7-C8 -170°", "delta_e_kcal_per_mol": 0.38}
{"conformer": "5", "shape": "C1-O2-C3-C4 65°; C5-C6-C7-C8 -172°", "delta_e_kcal_per_mol": 0.48}